## Conformers, computed (isolated molecules, atoms numbered as in the SMILES, hydrogens last, ±0.4 kJ/mol)

### O=[N+]([O-])CCO

conformer	shape	relative energy (kJ/mol)
1	O1-N2-C4-C5 -9°; N2-C4-C5-O6 69°; C4-C5-O6-H11 -69°; hydrogen bond O6-H···O1 2.19 Å	0.00
2	O1-N2-C4-C5 137°; N2-C4-C5-O6 -67°; C4-C5-O6-H11 160°	7.99
3	O1-N2-C4-C5 62°; N2-C4-C5-O6 59°; C4-C5-O6-H11 64°	10.72
4	O1-N2-C4-C5 89°; N2-C4-C5-O6 -179°; C4-C5-O6-H11 -178°	12.84
5	O1-N2-C4-C5 87°; N2-C4-C5-O6 180°; C4-C5-O6-H11 79°	13.38

### OCn1nnc(O)n1

conformer	shape	relative energy (kJ/mol)
1	H9-O1-C2-N3 -69°; O1-C2-N3-N4 -105°; N5-C6-O7-H12 1°	0.00
2	H9-O1-C2-N3 71°; O1-C2-N3-N4 -89°; N5-C6-O7-H12 0°	2.33
3	H9-O1-C2-N3 70°; O1-C2-N3-N4 104°; N5-C6-O7-H12 -180°	5.17
4	H9-O1-C2-N3 -71°; O1-C2-N3-N4 91°; N5-C6-O7-H12 -180°	5.27

### Nc1cnn(/C=C/[C@@H]2CCC[C@@]34CCCCN[C@@H]3NCC[C@H]24)c1

conformer	shape	relative energy (kJ/mol)
1	H24-N1-C2-C3 32°; N4-N5-C6-C7 -177°; C6-C7-C8-C9 -130°; C7 on C8 axial; C13 on C12 axial; C18 on C12 equatorial; C21 on C22 equatorial; C11 on C12 equatorial; C13 on C12 axial; N17 on C18 equatorial; C8 on C22 equatorial	0.00
2	H24-N1-C2-C3 -159°; N4-N5-C6-C7 3°; C6-C7-C8-C9 -132°; C7 on C8 axial; C13 on C12 axial; C18 on C12 equatorial; C21 on C22 equatorial; C11 on C12 equatorial; C13 on C12 axial; N17 on C18 equatorial; C8 on C22 equatorial	1.38
3	H24-N1-C2-C3 -156°; N4-N5-C6-C7 6°; C6-C7-C8-C9 -131°; C7 on C8 axial; C13 on C12 axial; C18 on C12 equatorial; C21 on C22 equatorial; C11 on C12 equatorial; C13 on C12 axial; N17 on C18 equatorial; C8 on C22 equatorial	1.45
4	H24-N1-C2-C3 33°; N4-N5-C6-C7 -176°; C6-C7-C8-C9 -6°; C7 on C8 axial; C13 on C12 axial; C18 on C12 equatorial; C21 on C22 equatorial; C11 on C12 equatorial; C13 on C12 axial; N17 on C18 equatorial; C8 on C22 equatorial	3.26
5	H24-N1-C2-C3 34°; N4-N5-C6-C7 1°; C6-C7-C8-C9 -6°; C7 on C8 axial; C13 on C12 axial; C18 on C12 equatorial; C21 on C22 equatorial; C11 on C12 equatorial; C13 on C12 axial; N17 on C18 equatorial; C8 on C22 equatorial	4.48

### Nc1cnn(/C=C/[C@@H]2CCC[C@@]34CCCCN[C@H]3NCC[C@@H]24)c1

conformer	shape	relative energy (kJ/mol)
1	H24-N1-C2-C3 31°; N4-N5-C6-C7 0°; C6-C7-C8-C9 -119°	0.00
2	H24-N1-C2-C3 -33°; N4-N5-C6-C7 3°; C6-C7-C8-C9 129°	1.79
3	H24-N1-C2-C3 -36°; N4-N5-C6-C7 -5°; C6-C7-C8-C9 121°	1.97
4	H24-N1-C2-C3 156°; N4-N5-C6-C7 -179°; C6-C7-C8-C9 124°	4.65
5	H24-N1-C2-C3 -152°; N4-N5-C6-C7 3°; C6-C7-C8-C9 127°	6.91

### Nc1cnn(/C=C/[C@@H]2CCC[C@]34CCCCN[C@@H]3NCC[C@@H]24)c1

conformer	shape	relative energy (kJ/mol)
1	H24-N1-C2-C3 33°; N4-N5-C6-C7 180°; C6-C7-C8-C9 -117°	0.00
2	H24-N1-C2-C3 33°; N4-N5-C6-C7 175°; C6-C7-C8-C9 -120°	5.58
3	H24-N1-C2-C3 -159°; N4-N5-C6-C7 -180°; C6-C7-C8-C9 -124°	6.87
4	H24-N1-C2-C3 31°; N4-N5-C6-C7 -1°; C6-C7-C8-C9 -123°	10.48
5	H24-N1-C2-C3 34°; N4-N5-C6-C7 -174°; C6-C7-C8-C9 12°	12.28

### Cc1nncnc1/C=N/O

conformer	shape	relative energy (kJ/mol)
1	N6-C7-C8-N9 -179°; C8-N9-O10-H16 -180°	0.00
2	N6-C7-C8-N9 0°; C8-N9-O10-H16 -180°	12.97